# Calculated reaction thermochemistry (gas phase, 298.15 K, ±0.9 kcal/mol)

| reaction | reaction enthalpy (kcal/mol) | ΔG (kcal/mol) |
| --- | --- | --- |
| Nc1ccc(C2C=C(CO)C2)cc1 + [H][H] -> Nc1ccc(C2CC(CO)C2)cc1 | -31.7 | -22.4 |
| Nc1ccc(C2C=C(CO)C2)cc1 + Cl -> Nc1ccc(C2CC(Cl)(CO)C2)cc1 | -22.8 | -11.0 |
| Nc1ccc(C2C=C(CO)C2)cc1 + Br -> Nc1ccc(C2CC(CO)C2Br)cc1 | -23.1 | -11.9 |
| Nc1ccc(C2C=C(CO)C2)cc1 + O[N+](=O)[O-] -> Nc1ccc(C2C=C(CO)C2)c([N+](=O)[O-])c1 + O | -29.5 | -27.7 |
| O=C(CCc1ccccc1)CCc1ccccc1 + CN -> CN=C(CCc1ccccc1)CCc1ccccc1 + O | -0.5 | 1.9 |
| O=C(CCc1ccccc1)CCc1ccccc1 + C#N -> N#CC(O)(CCc1ccccc1)CCc1ccccc1 | -11.2 | 0.4 |
| O=C(CCc1ccccc1)CCc1ccccc1 + ClCl -> O=C(CCc1ccccc1)CCc1cccc(Cl)c1 + Cl | -30.9 | -29.3 |
| O=C(CCc1ccccc1)CCc1ccccc1 + ClCl -> O=C(CCc1ccccc1)C(Cl)Cc1ccccc1 + Cl | -27.5 | -27.0 |